Vibrations, calculated (isolated molecules, harmonic)

C=CCCc1cccc(S)c1, C10H12S

Frequencies (harmonic, cm-1): 27, 52, 90, 103, 142, 186, 217, 247, 341, 379, 417, 431, 456, 520, 593, 671, 693, 709, 792, 827, 847, 889, 907, 928, 937, 941, 989, 1004, 1016, 1025, 1036, 1108, 1127, 1142, 1185, 1194, 1238, 1266, 1310, 1322, 1343, 1353, 1368, 1460, 1465, 1488, 1497, 1515, 1624, 1642, 1693, 2719, 3026, 3041, 3079, 3093, 3140, 3153, 3169, 3173, 3184, 3202, 3233
Zero-point energy: 5.143 eV
Entropy at 298.15 K (vibrations below 60 cm^-1 counted as 60): 444.0 J/(mol K)
Rotational constants (GHz): 1.446, 0.564, 0.449

CCC(CC(F)(F)F)(OC)OC, C7H13F3O2

Frequencies (harmonic, cm-1): 35, 96, 129, 136, 137, 148, 172, 190, 214, 241, 281, 289, 328, 362, 372, 410, 441, 528, 544, 583, 636, 685, 770, 802, 860, 879, 953, 997, 1015, 1081, 1105, 1121, 1138, 1180, 1187, 1188, 1205, 1224, 1227, 1277, 1291, 1317, 1341, 1388, 1414, 1421, 1467, 1475, 1480, 1498, 1508, 1508, 1515, 1520, 1525, 1532, 3029, 3035, 3049, 3075, 3097, 3100, 3106, 3115, 3126, 3134, 3145, 3146, 3150
Zero-point energy: 5.559 eV
Entropy at 298.15 K (vibrations below 60 cm^-1 counted as 60): 470.9 J/(mol K)
Rotational constants (GHz): 1.324, 0.715, 0.570

FC(F)/C=C/C=C\C=C/Cc1ccccc1, C14H14F2

Frequencies (harmonic, cm-1): 9, 13, 26, 36, 71, 102, 124, 158, 172, 214, 264, 329, 339, 381, 409, 424, 460, 497, 516, 535, 593, 617, 628, 705, 710, 746, 761, 808, 847, 858, 868, 924, 933, 964, 968, 987, 996, 1005, 1012, 1019, 1050, 1054, 1081, 1090, 1105, 1161, 1172, 1178, 1199, 1210, 1227, 1249, 1274, 1294, 1317, 1335, 1336, 1363, 1371, 1396, 1420, 1481, 1486, 1491, 1532, 1621, 1634, 1653, 1685, 1703, 3045, 3100, 3103, 3152, 3160, 3167, 3168, 3170, 3180, 3182, 3186, 3190, 3196, 3208
Zero-point energy: 6.596 eV
Entropy at 298.15 K (vibrations below 60 cm^-1 counted as 60): 526.3 J/(mol K)
Rotational constants (GHz): 1.612, 0.129, 0.124

FC(F)/C=C/C=C\C=C\Cc1ccccc1, C14H14F2

Frequencies (harmonic, cm-1): 20, 26, 32, 38, 73, 112, 147, 156, 178, 217, 250, 289, 330, 335, 411, 418, 470, 483, 505, 546, 629, 643, 659, 695, 712, 763, 771, 823, 828, 860, 865, 931, 954, 966, 983, 988, 1001, 1005, 1007, 1019, 1022, 1051, 1052, 1090, 1099, 1172, 1172, 1187, 1198, 1201, 1232, 1241, 1283, 1296, 1321, 1334, 1354, 1362, 1372, 1387, 1417, 1453, 1481, 1488, 1534, 1629, 1633, 1655, 1694, 1703, 3022, 3056, 3081, 3135, 3150, 3170, 3170, 3172, 3176, 3178, 3187, 3196, 3199, 3208
Zero-point energy: 6.593 eV
Entropy at 298.15 K (vibrations below 60 cm^-1 counted as 60): 524.3 J/(mol K)
Rotational constants (GHz): 0.667, 0.258, 0.201

C#CC[C@@H](Cl)[C@H]1CO1, C6H7ClO

Frequencies (harmonic, cm-1): 72, 89, 135, 188, 259, 293, 335, 398, 426, 536, 650, 663, 785, 824, 888, 913, 958, 985, 1066, 1104, 1144, 1163, 1177, 1220, 1256, 1287, 1318, 1355, 1456, 1482, 1536, 2178, 3059, 3105, 3117, 3121, 3137, 3218, 3463
Zero-point energy: 3.122 eV
Entropy at 298.15 K (vibrations below 60 cm^-1 counted as 60): 382.8 J/(mol K)
Rotational constants (GHz): 2.122, 1.386, 0.876

CO[C@@H]1CCCc2c(Br)cccc2CC1, C13H17BrO

Frequencies (harmonic, cm-1): 56, 60, 83, 121, 146, 163, 192, 234, 241, 257, 306, 322, 343, 387, 418, 447, 471, 488, 505, 507, 557, 593, 633, 742, 764, 790, 798, 836, 849, 888, 903, 922, 956, 976, 989, 1033, 1050, 1070, 1090, 1100, 1127, 1147, 1147, 1164, 1185, 1186, 1203, 1219, 1235, 1250, 1267, 1286, 1296, 1322, 1336, 1353, 1369, 1373, 1385, 1407, 1414, 1476, 1478, 1486, 1488, 1491, 1494, 1500, 1511, 1518, 1520, 1610, 1639, 2946, 2993, 3028, 3036, 3045, 3045, 3048, 3069, 3081, 3086, 3090, 3092, 3115, 3136, 3174, 3196, 3214
Zero-point energy: 7.474 eV
Entropy at 298.15 K (vibrations below 60 cm^-1 counted as 60): 495.1 J/(mol K)
Rotational constants (GHz): 0.775, 0.279, 0.221